**Proton affinity by substituent, calculated (gas phase, 298.15 K, from a machine-learned potential, ±0.5 kcal/mol)**

{"substituent": "formyl", "molecule": "O=Cc1csc(Cl)n1", "product": "O=Cc1csc(Cl)[nH+]1", "proton_affinity_kcal_per_mol": 206.7}
{"substituent": "carbamoyl", "molecule": "NC(=O)c1csc(Cl)n1", "product": "NC(=O)c1csc(Cl)[nH+]1", "proton_affinity_kcal_per_mol": 208.4}
{"substituent": "H", "molecule": "Clc1nccs1", "product": "Clc1[nH+]ccs1", "proton_affinity_kcal_per_mol": 210.5}
{"substituent": "methylthio", "molecule": "CSc1csc(Cl)n1", "product": "CSc1csc(Cl)[nH+]1", "proton_affinity_kcal_per_mol": 213.3}
{"substituent": "ethyl", "molecule": "CCc1csc(Cl)n1", "product": "CCc1csc(Cl)[nH+]1", "proton_affinity_kcal_per_mol": 215.0}
{"substituent": "acetamido", "molecule": "CC(=O)Nc1csc(Cl)n1", "product": "CC(=O)Nc1csc(Cl)[nH+]1", "proton_affinity_kcal_per_mol": 215.9}
{"substituent": "dimethylamino", "molecule": "CN(C)c1csc(Cl)n1", "product": "CN(C)c1csc(Cl)[nH+]1", "proton_affinity_kcal_per_mol": 216.2}
{"substituent": "benzyl", "molecule": "Clc1nc(Cc2ccccc2)cs1", "product": "Clc1[nH+]c(Cc2ccccc2)cs1", "proton_affinity_kcal_per_mol": 219.0}